Calculated electron affinities of radicals (gas phase, 298.15 K, ±2 kJ/mol)

| radical | anion | electron affinity (kJ/mol) |
| --- | --- | --- |
| [CH2]S(=O)(=O)c1cncc(C(C)(C)C)c1 | [CH2-]S(=O)(=O)c1cncc(C(C)(C)C)c1 | 245.5 |
| CC(C)(C)c1cncc([S])c1 | CC(C)(C)c1cncc([S-])c1 | 248.5 |